**Bonds broken and formed (calculated, gas phase, 298.15 K, bond dissociation enthalpies in kcal/mol, machine-learned potential, ±0.5 kcal/mol)**

CC=CC(=O)CF + O → O=C(O)CF + C=CC; broken C-C in CC=CC(=O)CF 98.3, O-H in O 118.6; formed C-O in O=C(O)CF 108.6, C-H in C=CC 111.2; ΔH 216.9 - 219.8 = -2.9 kcal/mol